## Bond dissociation enthalpies, calculated (gas phase, 298.15 K, from a machine-learned potential, ±0.5 kcal/mol)

### COC(O)CS

| bond | radicals formed | bond dissociation enthalpy (kcal/mol) |
| --- | --- | --- |
| O-H | COC([O])CS + [H] | 108.6 |
| C-O | CO[CH]CS + [OH] | 99.5 |
| C-H | [CH2]OC(O)CS + [H] | 97.2 |
| C-H | CO[C](O)CS + [H] | 96.5 |
| C-H | COC(O)[CH]S + [H] | 96.4 |
| C-O | C[O] + O[CH]CS | 90.5 |
| S-H | COC(O)C[S] + [H] | 88.0 |
| C-O | [CH3] + [O]C(O)CS | 86.2 |
| C-C | CO[CH]O + [CH2]S | 85.3 |
| C-S | [CH2]C(O)OC + [SH] | 78.1 |

### COc1ccc(-c2cccc3ccccc23)cc1

| bond | radicals formed | bond dissociation enthalpy (kcal/mol) |
| --- | --- | --- |
| C-C | COc1cc[c]cc1 + [c]1cccc2ccccc12 | 118.1 |
| C-H | COc1ccc(-c2cc[c]c3ccccc23)cc1 + [H] | 113.2 |
| C-H | COc1ccc(-c2cccc3[c]cccc23)cc1 + [H] | 112.9 |
| C-H | COc1ccc(-c2[c]ccc3ccccc23)cc1 + [H] | 112.9 |
| C-H | COc1ccc(-c2cccc3c[c]ccc23)cc1 + [H] | 112.7 |
| C-H | COc1ccc(-c2c[c]cc3ccccc23)cc1 + [H] | 112.6 |
| C-H | COc1c[c]c(-c2cccc3ccccc23)cc1 + [H] | 112.6 |
| C-H | COc1ccc(-c2cccc3cc[c]cc23)cc1 + [H] | 112.6 |
| C-H | COc1[c]cc(-c2cccc3ccccc23)cc1 + [H] | 112.4 |
| C-H | COc1ccc(-c2cccc3ccc[c]c23)cc1 + [H] | 111.9 |
| C-O | C[O] + [c]1ccc(-c2cccc3ccccc23)cc1 | 101.9 |
| C-H | [CH2]Oc1ccc(-c2cccc3ccccc23)cc1 + [H] | 97.5 |
| C-O | [CH3] + [O]c1ccc(-c2cccc3ccccc23)cc1 | 63.6 |